Conformers, calculated (isolated molecules, atoms numbered as in the SMILES, hydrogens last, from a machine-learned potential, ±0.1 kcal/mol):

**C=C/C=C(/S)C(=O)B(O)O**

conformer,shape,relative energy (kcal/mol)
1,C1-C2-C3-C4 179°; C3-C4-S5-H15 -134°; C3-C4-C6-O7 39°; C4-C6-B8-O9 -3°; C6-B8-O9-H16 -6°; hydrogen bond O10-H···O7 2.18 Å,0.00
2,C1-C2-C3-C4 179°; C3-C4-S5-H15 -128°; C3-C4-C6-O7 57°; C4-C6-B8-O9 13°; C6-B8-O9-H16 176°; hydrogen bond O10-H···O7 2.25 Å,1.43
3,C1-C2-C3-C4 179°; C3-C4-S5-H15 34°; C3-C4-C6-O7 35°; C4-C6-B8-O9 175°; C6-B8-O9-H16 1°; hydrogen bond O9-H···O7 2.17 Å,1.79
4,C1-C2-C3-C4 38°; C3-C4-S5-H15 170°; C3-C4-C6-O7 -149°; C4-C6-B8-O9 -160°; C6-B8-O9-H16 -3°,2.11
5,C1-C2-C3-C4 -180°; C3-C4-S5-H15 -136°; C3-C4-C6-O7 28°; C4-C6-B8-O9 -95°; C6-B8-O9-H16 -175°,5.86

**C=C/C=C(/S)C(=O)Br**

conformer,shape,relative energy (kcal/mol)
1,C1-C2-C3-C4 180°; C3-C4-S5-H13 15°; C3-C4-C6-O7 -24°,0.00
2,C1-C2-C3-C4 -179°; C3-C4-S5-H13 179°; C3-C4-C6-O7 -37°,0.06
3,C1-C2-C3-C4 179°; C3-C4-S5-H13 137°; C3-C4-C6-O7 -114°,0.73
4,C1-C2-C3-C4 -39°; C3-C4-S5-H13 138°; C3-C4-C6-O7 -70°,3.52
5,C1-C2-C3-C4 -40°; C3-C4-S5-H13 -137°; C3-C4-C6-O7 109°,3.54

**C=C/C=C(\S)C(=O)Br**

conformer,shape,relative energy (kcal/mol)
1,C1-C2-C3-C4 180°; C3-C4-S5-H13 180°; C3-C4-C6-O7 -180°,0.00
2,C1-C2-C3-C4 177°; C3-C4-S5-H13 -13°; C3-C4-C6-O7 -175°,2.58
3,C1-C2-C3-C4 -16°; C3-C4-S5-H13 -174°; C3-C4-C6-O7 176°,3.08
4,C1-C2-C3-C4 -180°; C3-C4-S5-H13 180°; C3-C4-C6-O7 0°,3.33
5,C1-C2-C3-C4 -175°; C3-C4-S5-H13 18°; C3-C4-C6-O7 -10°,3.85